Calculated forces (±0.2 kcal/mol/Å), one bond to hydrogen stretched or pressed. Atoms in the order of the SMILES, hydrogens last

molecule,bond,relaxed length (Å),length (Å),"force on H, away from its neighbour (kcal/mol/Å)",energy above the relaxed shape (kcal/mol)
CS(=O)(=O)/C=C/[C@H]1C[C@@H]1c1ccco1,C9–H23,1.081,0.994,88.8,3.5
C=C[C@H]1C[C@H]1c1ccc(F)cc1,C1–H13,1.080,0.993,90.8,3.6